Relaxed molecules: calculated positions (Å); atoms in the order of the SMILES, hydrogens last

## Cl[SiH2]CBr

8
Cl[SiH2]CBr
Cl 0.039 1.813 1.747
Si -0.192 0.879 -0.064
C 0.220 -0.925 0.153
Br -0.022 -1.742 -1.603
H 0.734 1.490 -1.024
H -1.588 1.027 -0.490
H 1.251 -1.100 0.444
H -0.445 -1.442 0.837

Bonds of each atom but hydrogen, with their lengths:
Cl1: Si2 2.051
Si2: Cl1 2.051, C3 1.863, H5 1.467, H6 1.467
C3: Si2 1.863, Br4 1.952, H7 1.085, H8 1.085
Br4: C3 1.952

## C=CO[C@@H](O)/C=C/CCO

22
C=CO[C@@H](O)/C=C/CCO
C -2.231 -2.602 1.825
C -2.291 -2.124 0.585
O -1.295 -1.530 -0.135
C -0.088 -1.252 0.548
O 0.627 -2.423 0.830
C 0.672 -0.307 -0.323
C 1.103 0.882 0.094
C 1.828 1.866 -0.769
C 0.906 3.015 -1.168
O -0.170 2.576 -1.974
H -3.130 -3.016 2.252
H -1.325 -2.622 2.410
H -3.197 -2.161 -0.003
H -0.314 -0.806 1.518
H 0.894 -2.816 -0.005
H 0.872 -0.646 -1.334
H 0.874 1.196 1.109
H 2.191 1.378 -1.673
H 2.687 2.275 -0.233
H 0.538 3.526 -0.271
H 1.453 3.741 -1.766
H -0.603 1.849 -1.516

Bonds of each atom but hydrogen, with their lengths:
C1: C2 1.330, H11 1.078, H12 1.079
C2: C1 1.330, O3 1.365, H13 1.081
O3: C2 1.365, C4 1.414
C4: O3 1.414, O5 1.401, C6 1.493, H14 1.091
O5: C4 1.401, H15 0.961
C6: C4 1.493, C7 1.332, H16 1.085
C7: C6 1.332, C8 1.496, H17 1.087
C8: C7 1.496, C9 1.526, H18 1.090, H19 1.092
C9: C8 1.526, O10 1.414, H20 1.096, H21 1.088
O10: C9 1.414, H22 0.962

## C=Cc1ccc([C@@H]2CO2)s1

18
C=Cc1ccc([C@@H]2CO2)s1
C -1.322 3.490 0.290
C -1.780 2.256 0.527
C -1.015 1.026 0.417
C -1.479 -0.248 0.617
C -0.487 -1.245 0.430
C 0.725 -0.716 0.088
C 1.971 -1.448 -0.212
C 2.022 -2.437 -1.295
O 1.940 -2.843 0.074
S 0.661 1.003 0.001
H -1.966 4.350 0.398
H -0.299 3.670 -0.016
H -2.812 2.119 0.827
H -2.502 -0.455 0.895
H -0.640 -2.306 0.552
H 2.897 -0.955 0.065
H 1.122 -2.606 -1.873
H 2.965 -2.655 -1.780

Bonds of each atom but hydrogen, with their lengths:
C1: C2 1.337, H11 1.080, H12 1.083
C2: C1 1.337, C3 1.453, H13 1.083
C3: C2 1.453, C4 1.371, S10 1.727
C4: C3 1.371, C5 1.419, H14 1.080
C5: C4 1.419, C6 1.366, H15 1.079
C6: C5 1.366, C7 1.476, S10 1.722
C7: C6 1.476, C8 1.468, O9 1.424, H16 1.085
C8: C7 1.468, O9 1.430, H17 1.083, H18 1.083
O9: C7 1.424, C8 1.430
S10: C3 1.727, C6 1.722